**Calculated bond dissociation enthalpy by substituent (isolated molecules, 298.15 K, ±0.02 eV)**

| substituent | molecule | product | bond dissociation enthalpy (eV) |
| --- | --- | --- | --- |
| cyanomethyl | N#CCC(=O)CC(F)(F)F | N#CCC(=O)[CH]C(F)(F)F + [H] | 4.291 |
| hydroxy | O=C(O)CC(F)(F)F | O=C(O)[CH]C(F)(F)F + [H] | 4.348 |
| aminomethyl | NCC(=O)CC(F)(F)F | NCC(=O)[CH]C(F)(F)F + [H] | 4.251 |
| acetyl | CC(=O)C(=O)CC(F)(F)F | CC(=O)C(=O)[CH]C(F)(F)F + [H] | 4.223 |
| mercapto | O=C(S)CC(F)(F)F | O=C(S)[CH]C(F)(F)F + [H] | 4.282 |
| tert-butyl | CC(C)(C)C(=O)CC(F)(F)F | CC(C)(C)C(=O)[CH]C(F)(F)F + [H] | 4.236 |
| allyl | C=CCC(=O)CC(F)(F)F | C=CCC(=O)[CH]C(F)(F)F + [H] | 4.245 |
| 2-hydroxyethyl | O=C(CCO)CC(F)(F)F | O=C([CH]C(F)(F)F)CCO + [H] | 4.247 |
| H | O=CCC(F)(F)F | O=C[CH]C(F)(F)F + [H] | 4.198 |
| fluoromethyl | O=C(CF)CC(F)(F)F | O=C([CH]C(F)(F)F)CF + [H] | 4.240 |
| 4-(trifluoromethyl)phenyl | O=C(CC(F)(F)F)c1ccc(C(F)(F)F)cc1 | O=C([CH]C(F)(F)F)c1ccc(C(F)(F)F)cc1 + [H] | 4.260 |
| propargyl | C#CCC(=O)CC(F)(F)F | C#CCC(=O)[CH]C(F)(F)F + [H] | 4.253 |
| ethyl | CCC(=O)CC(F)(F)F | CCC(=O)[CH]C(F)(F)F + [H] | 4.276 |
| carboxy | O=C(O)C(=O)CC(F)(F)F | O=C(O)C(=O)[CH]C(F)(F)F + [H] | 4.223 |
| methoxy | COC(=O)CC(F)(F)F | COC(=O)[CH]C(F)(F)F + [H] | 4.340 |

| substituent | molecule | product | bond dissociation enthalpy (eV) |
| --- | --- | --- | --- |
| methyl | CC(=O)c1cc(C)n[nH]1 | CC(=O)c1[c]c(C)n[nH]1 + [H] | 5.206 |
| methoxycarbonyl | COC(=O)c1cc(C(C)=O)[nH]n1 | COC(=O)c1[c]c(C(C)=O)[nH]n1 + [H] | 5.290 |
| cyano | CC(=O)c1cc(C#N)n[nH]1 | CC(=O)c1[c]c(C#N)n[nH]1 + [H] | 5.290 |
| H | CC(=O)c1ccn[nH]1 | CC(=O)c1[c]cn[nH]1 + [H] | 5.225 |
| ethyl | CCc1cc(C(C)=O)[nH]n1 | CCc1[c]c(C(C)=O)[nH]n1 + [H] | 5.204 |
| chloro | CC(=O)c1cc(Cl)n[nH]1 | CC(=O)c1[c]c(Cl)n[nH]1 + [H] | 5.286 |
| bromo | CC(=O)c1cc(Br)n[nH]1 | CC(=O)c1[c]c(Br)n[nH]1 + [H] | 5.283 |
| methylsulfinyl | CC(=O)c1cc(S(C)=O)n[nH]1 | CC(=O)c1[c]c(S(C)=O)n[nH]1 + [H] | 5.332 |
| aminomethyl | CC(=O)c1cc(CN)n[nH]1 | CC(=O)c1[c]c(CN)n[nH]1 + [H] | 5.237 |
| acetyl | CC(=O)c1cc(C(C)=O)[nH]n1 | CC(=O)c1[c]c(C(C)=O)[nH]n1 + [H] | 5.291 |
| acetamido | CC(=O)Nc1cc(C(C)=O)[nH]n1 | CC(=O)Nc1[c]c(C(C)=O)[nH]n1 + [H] | 5.276 |
| tert-butyl | CC(=O)c1cc(C(C)(C)C)n[nH]1 | CC(=O)c1[c]c(C(C)(C)C)n[nH]1 + [H] | 5.199 |

| substituent | molecule | product | bond dissociation enthalpy (eV) |
| --- | --- | --- | --- |
| 2-oxopropyl | CC(=O)CNC(=S)NC(C)(C)C | CC(=O)CN[C]=S + CC(C)(C)[NH] | 3.864 |
| hydroxymethyl | CC(C)(C)NC(=S)NCO | CC(C)(C)[NH] + OCN[C]=S | 3.910 |
| H | CC(C)(C)NC(N)=S | CC(C)(C)[NH] + N[C]=S | 3.857 |
| acetoxy | CC(=O)ONC(=S)NC(C)(C)C | CC(=O)ON[C]=S + CC(C)(C)[NH] | 3.973 |
| cyclobutyl | CC(C)(C)NC(=S)NC1CCC1 | CC(C)(C)[NH] + S=[C]NC1CCC1 | 3.803 |
| methoxymethyl | COCNC(=S)NC(C)(C)C | COCN[C]=S + CC(C)(C)[NH] | 3.903 |